# Computed bonds broken and formed (gas phase, 298.15 K, bond dissociation enthalpies in kJ/mol, machine-learned potential, ±2 kJ/mol)

CCOC(=O)NCS + ammonia, N → ethylamine, CCN + O=C(O)NCS: ΔH 8 kJ/mol
  broken: C-O in CCOC(=O)NCS 380, N-H in ammonia, N 449
  formed: C-N in ethylamine, CCN 356, O-H in O=C(O)NCS 465

CSCC(O)CC=O + ammonia, N → hydroxylamine, NO + CSCCCC=O: ΔH 175 kJ/mol
  broken: O-C in CSCC(O)CC=O 401, N-H in ammonia, N 449
  formed: O-N in hydroxylamine, NO 266, C-H in CSCCCC=O 409

O=[N+]([O-])CC(F)CCF + water, O → OC(F)CCF + nitromethane, C[N+](=O)[O-]: ΔH 12 kJ/mol
  broken: C-C in O=[N+]([O-])CC(F)CCF 380, O-H in water, O 496
  formed: C-O in OC(F)CCF 441, C-H in nitromethane, C[N+](=O)[O-] 423

O=C(O)CC1C(=O)NC1Cc1ccccc1 + hydrogen bromide, Br → bromobenzene, Brc1ccccc1 + CC1NC(=O)C1CC(=O)O: ΔH 31 kJ/mol
  broken: C-C in O=C(O)CC1C(=O)NC1Cc1ccccc1 435, Br-H in hydrogen bromide, Br 365
  formed: C-Br in bromobenzene, Brc1ccccc1 343, C-H in CC1NC(=O)C1CC(=O)O 426

CN(C)CC(=O)n1ccc(F)c1 + hydrogen chloride, Cl → CN(CCl)CC(=O)n1ccc(F)c1 + hydrogen, [H][H]: ΔH 48 kJ/mol
  broken: C-H in CN(C)CC(=O)n1ccc(F)c1 394, Cl-H in hydrogen chloride, Cl 431
  formed: C-Cl in CN(CCl)CC(=O)n1ccc(F)c1 342, H-H in hydrogen, [H][H] 435

C=Cc1cc(Br)nc(C(=O)OC)c1 + water, O → methanol, CO + C=Cc1cc(Br)nc(C(=O)O)c1: ΔH 9 kJ/mol
  broken: C-O in C=Cc1cc(Br)nc(C(=O)OC)c1 369, O-H in water, O 496
  formed: C-O in methanol, CO 384, O-H in C=Cc1cc(Br)nc(C(=O)O)c1 472